# Conformers, computed (gas phase, atoms numbered as in the SMILES, hydrogens last, machine-learned potential, ±0.004 eV)

## NC(=O)C(O)(O)CO

conformer,shape,energy above the lowest (eV)
1,H9-N1-C2-O3 0°; N1-C2-C4-O5 -76°; C2-C4-O5-H11 -71°; C2-C4-O6-H12 14°; C2-C4-C7-O8 -69°; hydrogen bond N1-H···O8 2.05 Å; hydrogen bond O6-H···O3 1.95 Å,0.000
2,H9-N1-C2-O3 8°; N1-C2-C4-O5 37°; C2-C4-O5-H11 -164°; C2-C4-O6-H12 13°; C2-C4-C7-O8 180°; hydrogen bond O5-H···O8 2.26 Å; hydrogen bond O6-H···O3 2.03 Å,0.032
3,H9-N1-C2-O3 178°; N1-C2-C4-O5 -97°; C2-C4-O5-H11 -90°; C2-C4-O6-H12 -157°; C2-C4-C7-O8 71°; hydrogen bond O5-H···O8 2.12 Å; hydrogen bond O8-H···O3 2.01 Å,0.050
4,H9-N1-C2-O3 -6°; N1-C2-C4-O5 -162°; C2-C4-O5-H11 -13°; C2-C4-O6-H12 -89°; C2-C4-C7-O8 166°; hydrogen bond O5-H···O3 1.98 Å; hydrogen bond O8-H···O5 2.24 Å,0.143

## NC(=O)C(O)(O)C[SiH3]

conformer,shape,energy above the lowest (eV)
1,H9-N1-C2-O3 -5°; N1-C2-C4-O5 -157°; C2-C4-O5-H11 -16°; C2-C4-O6-H12 -85°; C2-C4-C7-Si8 171°; hydrogen bond O5-H···O3 2.00 Å,0.000
2,H9-N1-C2-O3 5°; N1-C2-C4-O5 158°; C2-C4-O5-H11 16°; C2-C4-O6-H12 83°; C2-C4-C7-Si8 180°; hydrogen bond O5-H···O3 1.99 Å,0.001
3,H9-N1-C2-O3 -168°; N1-C2-C4-O5 -157°; C2-C4-O5-H11 -16°; C2-C4-O6-H12 -85°; C2-C4-C7-Si8 54°; hydrogen bond O5-H···O3 2.01 Å,0.011

## NC(=O)CC(O)(O)C(=O)O

conformer,shape,energy above the lowest (eV)
1,H11-N1-C2-O3 4°; N1-C2-C4-C5 127°; C2-C4-C5-O6 -162°; C4-C5-O6-H15 -136°; C4-C5-O7-H16 -165°; hydrogen bond O6-H···O9 1.91 Å; hydrogen bond O10-H···O3 1.61 Å,0.000
2,H11-N1-C2-O3 -172°; N1-C2-C4-C5 -136°; C2-C4-C5-O6 -58°; C4-C5-O6-H15 40°; C4-C5-O7-H16 -170°; hydrogen bond O6-H···O3 1.79 Å; hydrogen bond O10-H···O6 1.89 Å,0.080
3,H11-N1-C2-O3 -7°; N1-C2-C4-C5 -130°; C2-C4-C5-O6 -61°; C4-C5-O6-H15 41°; C4-C5-O7-H16 164°; hydrogen bond O6-H···O3 1.87 Å,0.084
4,H11-N1-C2-O3 1°; N1-C2-C4-C5 175°; C2-C4-C5-O6 64°; C4-C5-O6-H15 -62°; C4-C5-O7-H16 60°; hydrogen bond O6-H···O3 2.07 Å; hydrogen bond O7-H···O3 2.15 Å; hydrogen bond O10-H···O6 1.97 Å,0.133